Vibrations, calculated (isolated molecules, harmonic):

**CN(C)[C@H](F)[Si@@](C)(CSc1ccccc1)c1nc[nH]n1, C13H19FN4SSi**

Vibrational wavenumbers, cm⁻¹: 22, 24, 38, 49, 60, 67, 76, 85, 90, 111, 140, 163, 169, 183, 194, 214, 225, 244, 257, 265, 277, 300, 328, 404, 408, 415, 439, 467, 497, 553, 586, 622, 646, 673, 678, 702, 712, 720, 743, 760, 771, 784, 815, 822, 842, 853, 870, 906, 927, 972, 986, 996, 1002, 1016, 1045, 1075, 1092, 1093, 1114, 1120, 1123, 1126, 1153, 1170, 1173, 1185, 1197, 1213, 1255, 1287, 1293, 1300, 1306, 1347, 1365, 1396, 1408, 1427, 1446, 1459, 1466, 1472, 1474, 1478, 1490, 1502, 1513, 1514, 1516, 1530, 1621, 1632, 2996, 3002, 3036, 3040, 3049, 3085, 3089, 3092, 3126, 3127, 3129, 3135, 3175, 3184, 3192, 3199, 3206, 3264, 3675
Zero-point energy: 8.452 eV
Entropy at 298.15 K (vibrations below 60 cm^-1 counted as 60): 652.8 J/(mol K)
Rotational constants (GHz): 0.476, 0.224, 0.182

**CN(C)[C@](N)(Oc1nc(N)n(C#C/C=N/O)n1)c1cc(N)nnn1, C11H15N11O2**

Vibrational wavenumbers, cm⁻¹: 9, 29, 33, 39, 46, 64, 68, 92, 105, 133, 152, 169, 177, 203, 214, 223, 235, 256, 279, 312, 325, 331, 359, 365, 378, 380, 382, 391, 408, 416, 425, 444, 447, 450, 455, 469, 491, 523, 552, 576, 612, 667, 688, 700, 701, 726, 758, 776, 805, 837, 886, 899, 910, 931, 952, 1001, 1004, 1025, 1038, 1045, 1071, 1075, 1080, 1097, 1123, 1126, 1162, 1189, 1194, 1211, 1253, 1278, 1284, 1309, 1356, 1362, 1384, 1413, 1439, 1458, 1464, 1473, 1498, 1502, 1508, 1514, 1531, 1572, 1596, 1609, 1624, 1650, 1655, 1660, 1687, 2320, 2989, 3005, 3098, 3100, 3140, 3146, 3177, 3196, 3502, 3586, 3586, 3594, 3709, 3721, 3840
Zero-point energy: 8.027 eV
Entropy at 298.15 K (vibrations below 60 cm^-1 counted as 60): 678.4 J/(mol K)
Rotational constants (GHz): 0.413, 0.114, 0.102